Bonds broken and formed (computed, gas phase, 298.15 K, bond dissociation enthalpies in kJ/mol, ±2 kJ/mol):

C=CC1CC1COC + BrBr → COCC1CC1C=CBr + Br; broken C-H in C=CC1CC1COC 469, Br-Br in BrBr 192; formed C-Br in COCC1CC1C=CBr 348, H-Br in Br 365; ΔH 661 - 713 = -52 kJ/mol

O=C(CCO)c1cccc(Cc2ccccc2)c1 + Br → O=C(CBr)c1cccc(Cc2ccccc2)c1 + CO; broken C-C in O=C(CCO)c1cccc(Cc2ccccc2)c1 350, Br-H in Br 365; formed C-Br in O=C(CBr)c1cccc(Cc2ccccc2)c1 263, C-H in CO 402; ΔH 715 - 665 = 50 kJ/mol